Calculated positions (Å), relaxed molecules. Atoms in the order of the SMILES, hydrogens last

atom x y z
O1 1.627 1.129 0.201
C2 0.516 1.840 -0.317
C3 -0.020 1.225 -1.598
C4 -0.712 -0.101 -1.417
C5 -0.899 -0.676 -0.258
C6 -1.011 -1.237 0.920
C7 0.050 -2.134 1.460
Cl8 1.013 -1.270 2.717
H9 1.322 0.511 0.869
H10 0.862 2.850 -0.530
H11 -0.282 1.912 0.427
H12 0.808 1.097 -2.298
H13 -0.721 1.924 -2.063
H14 -1.078 -0.600 -2.307
H15 -1.867 -1.030 1.552
H16 0.751 -2.432 0.689
H17 -0.359 -3.009 1.956

SMILES: OCCC=C=CCCl


atom x y z
C1 -0.746 0.207 2.492
C2 -0.391 -0.471 1.402
C3 -1.062 -0.312 0.071
C4 -0.149 0.322 -0.992
N5 0.222 1.651 -0.534
Cl6 1.104 2.477 -1.792
C7 1.052 -0.574 -1.228
O8 2.113 -0.456 -0.676
O9 0.772 -1.563 -2.094
H10 -0.236 0.065 3.434
H11 -1.561 0.918 2.467
H12 0.435 -1.171 1.457
H13 -1.938 0.328 0.172
H14 -1.391 -1.281 -0.307
H15 -0.702 0.421 -1.923
H16 0.910 1.548 0.208
H17 1.566 -2.110 -2.159

SMILES: C=CC[C@@H](NCl)C(=O)O


atom x y z
N1 2.496 -0.465 0.251
C2 1.489 -0.211 -0.257
C3 0.195 0.082 -0.869
C4 -0.896 0.318 0.174
S5 -1.177 -1.080 1.263
Cl6 -0.550 1.835 1.057
H7 -0.094 -0.764 -1.492
H8 0.293 0.965 -1.499
H9 -1.840 0.477 -0.339
H10 0.084 -1.156 1.712

SMILES: N#CC[C@@H](S)Cl


atom x y z
C1 -0.130 1.932 3.602
O2 0.587 1.210 2.595
C3 0.023 1.239 1.378
O4 -1.014 1.809 1.143
C5 0.866 0.498 0.374
C6 0.139 0.225 -0.939
C7 1.130 -0.293 -1.977
C8 0.602 -0.354 -3.381
O9 -0.496 0.017 -3.724
C10 -1.065 -0.696 -0.756
C11 -0.755 -2.070 -0.236
O12 0.337 -2.542 -0.036
O13 -1.883 -2.770 -0.004
H14 -1.136 1.534 3.707
H15 0.435 1.796 4.515
H16 -0.192 2.986 3.340
H17 1.231 -0.422 0.828
H18 1.745 1.122 0.193
H19 -0.266 1.172 -1.303
H20 1.504 -1.284 -1.710
H21 2.014 0.353 -2.017
H22 1.306 -0.765 -4.127
H23 -1.589 -0.821 -1.705
H24 -1.786 -0.240 -0.077
H25 -1.603 -3.637 0.314

SMILES: COC(=O)C[C@@H](CC=O)CC(=O)O


atom x y z
C1 -3.352 0.671 -0.936
C2 -2.329 0.032 -0.926
C3 -1.083 -0.740 -0.887
C4 -1.370 -2.191 -0.573
C5 -0.612 -2.926 0.241
C6 0.625 -2.407 0.911
C7 1.087 -1.096 0.287
C8 -0.084 -0.135 0.113
C9 0.367 1.242 -0.339
C10 1.107 2.030 0.721
C11 1.727 3.328 0.270
O12 1.185 1.652 1.870
H13 -4.257 1.226 -0.947
H14 -0.638 -0.685 -1.889
H15 -2.247 -2.622 -1.039
H16 -0.898 -3.953 0.434
H17 0.426 -2.260 1.976
H18 1.417 -3.155 0.850
H19 1.526 -1.295 -0.696
H20 1.854 -0.635 0.906
H21 -0.592 -0.031 1.075
H22 -0.494 1.848 -0.638
H23 1.004 1.171 -1.227
H24 0.974 3.962 -0.197
H25 2.171 3.840 1.118
H26 2.491 3.128 -0.482

SMILES: C#C[C@@H]1C=CCC[C@H]1CC(C)=O


atom x y z
C1 -4.213 -2.864 0.124
C2 -2.997 -2.074 0.492
O3 -2.822 -0.904 0.292
O4 -2.089 -2.868 1.127
C5 -0.827 -2.329 1.425
O6 -0.407 -2.457 2.533
C7 -0.124 -1.739 0.275
C8 1.018 -1.081 0.471
C9 1.767 -0.375 -0.612
O10 1.210 -0.749 -1.862
C11 1.702 1.122 -0.396
C12 0.460 1.758 -0.312
C13 0.383 3.132 -0.143
C14 1.562 3.855 -0.052
F15 1.491 5.184 0.117
C16 2.806 3.258 -0.125
C17 2.865 1.878 -0.300
H18 -4.605 -3.359 1.010
H19 -4.958 -2.204 -0.304
H20 -3.937 -3.637 -0.591
H21 -0.559 -1.823 -0.708
H22 1.416 -0.991 1.475
H23 2.817 -0.682 -0.561
H24 1.520 -0.122 -2.518
H25 -0.447 1.172 -0.374
H26 -0.564 3.644 -0.073
H27 3.697 3.863 -0.049
H28 3.829 1.391 -0.362

SMILES: CC(=O)OC(=O)/C=C/[C@@H](O)c1ccc(F)cc1


atom x y z
O1 2.575 1.054 -2.295
C2 1.419 0.940 -1.972
C3 0.967 0.631 -0.557
C4 0.673 -0.843 -0.488
C5 -0.533 -1.400 -0.353
C6 -1.842 -0.688 -0.193
C7 -2.194 -0.493 1.281
O8 -1.340 0.439 1.913
C9 2.046 1.014 0.433
F10 1.682 0.609 1.685
F11 2.169 2.360 0.474
H12 0.609 1.001 -2.718
H13 0.077 1.214 -0.322
H14 1.540 -1.491 -0.574
H15 -0.573 -2.482 -0.305
H16 -1.833 0.289 -0.674
H17 -2.631 -1.276 -0.666
H18 -2.179 -1.456 1.801
H19 -3.197 -0.082 1.366
H20 -0.452 0.076 1.958
H21 3.019 0.584 0.207

SMILES: O=C[C@@H](/C=C\CCO)C(F)F


atom x y z
C1 -2.518 -1.023 0.838
C2 -1.211 -1.280 0.937
C3 -0.613 -2.584 0.504
C4 -0.301 -0.238 1.511
Br5 0.322 -0.893 3.278
C6 0.941 0.134 0.711
C7 0.712 0.912 -0.601
C8 0.170 0.024 -1.720
C9 2.076 1.451 -1.034
C10 -0.236 2.089 -0.379
H11 -2.932 -0.079 1.169
H12 -3.203 -1.752 0.429
H13 -1.393 -3.282 0.210
H14 -0.036 -3.027 1.316
H15 0.061 -2.448 -0.342
H16 -0.871 0.647 1.775
H17 1.560 0.755 1.360
H18 1.523 -0.767 0.502
H19 -0.807 -0.387 -1.475
H20 0.068 0.607 -2.637
H21 0.853 -0.801 -1.925
H22 2.475 2.147 -0.295
H23 2.794 0.639 -1.157
H24 1.995 1.977 -1.987
H25 -1.255 1.753 -0.183
H26 0.091 2.704 0.461
H27 -0.264 2.721 -1.267

SMILES: C=C(C)[C@@H](Br)CC(C)(C)C